# Conformers, computed (isolated molecules, atoms numbered as in the SMILES, hydrogens last, machine-learned potential, ±0.4 kJ/mol)

## ON[C@]1(/C=N\c2cnsn2)CCNC[C@@H]1CCCc1ccccn1

conformer: shape | ΔE (kJ/mol)
1: H25-O1-N2-C3 -131°; O1-N2-C3-C4 71°; N2-C3-C4-N5 -167°; C4-N5-C6-C7 115°; C14-C15-C16-C17 69°; N2 on C3 axial; C4 on C3 equatorial; C16 on C15 equatorial | 0.0
2: H25-O1-N2-C3 -109°; O1-N2-C3-C4 71°; N2-C3-C4-N5 20°; C4-N5-C6-C7 103°; C14-C15-C16-C17 57°; hydrogen bond O1-H···N10 1.89 Å; hydrogen bond N2-H···N13 2.21 Å | 1.7
3: H25-O1-N2-C3 85°; O1-N2-C3-C4 -43°; N2-C3-C4-N5 -49°; C4-N5-C6-C7 -110°; C14-C15-C16-C17 72°; N2 on C3 axial; C4 on C3 equatorial; C16 on C15 equatorial; hydrogen bond O1-H···N10 1.98 Å | 1.8
4: H25-O1-N2-C3 -125°; O1-N2-C3-C4 -49°; N2-C3-C4-N5 -25°; C4-N5-C6-C7 125°; C14-C15-C16-C17 -66°; N2 on C3 equatorial; C4 on C3 axial; C16 on C15 axial; hydrogen bond O1-H···N24 2.29 Å; hydrogen bond N2-H···N10 2.24 Å | 4.0
5: H25-O1-N2-C3 -125°; O1-N2-C3-C4 -42°; N2-C3-C4-N5 -69°; C4-N5-C6-C7 -134°; C14-C15-C16-C17 80°; N2 on C3 axial; C4 on C3 equatorial; C16 on C15 equatorial; hydrogen bond N2-H···N10 2.11 Å | 6.5

## CC(=O)NCC(=O)c1cccc(C(C)=O)c1

1: C1-C2-N4-C5 -180°; C2-N4-C5-C6 180°; N4-C5-C6-O7 0°; C5-C6-C8-C9 0°; C11-C12-C13-C14 180° | 0.0
2: C1-C2-N4-C5 176°; C2-N4-C5-C6 -171°; N4-C5-C6-O7 -1°; C5-C6-C8-C9 1°; C11-C12-C13-C14 -180° | 0.3
3: C1-C2-N4-C5 177°; C2-N4-C5-C6 -175°; N4-C5-C6-O7 -1°; C5-C6-C8-C9 -179°; C11-C12-C13-C14 1° | 2.0
4: C1-C2-N4-C5 -180°; C2-N4-C5-C6 180°; N4-C5-C6-O7 0°; C5-C6-C8-C9 1°; C11-C12-C13-C14 0° | 4.3

## CC(=O)c1cccc(NC(=O)C[N+](=O)[O-])c1

1: C1-C2-C4-C5 -179°; C7-C8-N9-C10 -180°; C8-N9-C10-O11 2°; N9-C10-C12-N13 38°; C10-C12-N13-O14 -65°; hydrogen bond N9-H···O14 2.00 Å | 0.0
2: C1-C2-C4-C5 0°; C7-C8-N9-C10 -3°; C8-N9-C10-O11 -1°; N9-C10-C12-N13 -36°; C10-C12-N13-O14 -116°; hydrogen bond N9-H···O15 2.00 Å | 0.2
3: C1-C2-C4-C5 1°; C7-C8-N9-C10 -178°; C8-N9-C10-O11 -3°; N9-C10-C12-N13 -36°; C10-C12-N13-O14 64°; hydrogen bond N9-H···O14 1.99 Å | 4.9